# Enthalpies of isomers, calculated (isolated molecules, 298.15 K)

## C11H16N2 (±1 kJ/mol)

isomer: relative enthalpy (kJ/mol)
c1nc2c([nH]1)[C@@H]1CCCC[C@H]1CC2: 0.0
c1nc2c([nH]1)[C@@H]1CCCC[C@@H]1CC2: 4.1

## C12H22O2 (±1 kJ/mol)

CC(C)(C)C(=O)/C=C\[C@@H](O)C(C)(C)C: 0.5
CC(C)(C)C(=O)/C=C/[C@@H](O)C(C)(C)C: 0.0

## C6H12ClN (±0.8 kJ/mol)

NC[C@@H]1CC[C@@H](Cl)C1: 0.2
NC[C@@H]1CC[C@H](Cl)C1: 0.0

## C6H4N2O (±1.7 kJ/mol)

N#Cn1ccc(=O)cc1: 106.6
C#C[C@@H]1NC(=O)[C@H]1C#N: 238.0
N#Cc1cc[nH]c(=O)c1: 5.0
N#Cc1ccnc(O)c1: 0.0

## C14H19FN6O2Si (±1.4 kJ/mol)

Cc1ncnc(O)c1[Si@@](C)(CF)[C@@H](NCc1ccnnc1)C(N)=O: 5.6
Cc1ncnc(O)c1[Si@@](C)(CF)[C@H](NCc1ccnnc1)C(N)=O: 0.0

## C13H14OS2 (±3 kJ/mol)

Cc1ccc(CSSCc2ccco2)cc1: 0.0
COc1ccc(CSCc2cccs2)cc1: 27.3
c1ccc(CCSSCc2ccco2)cc1: 7.7

## C9H13O3P (±1 kJ/mol)

C=C/C=C(/C(=O)CC(=O)O)P(C)C: 0.0
C=C/C=C(\C(=O)CC(=O)O)P(C)C: 4.0

## C11H13ClO (±1 kJ/mol)

COC/C=C(\C)c1ccc(Cl)cc1: 3.9
COC/C=C(/C)c1ccc(Cl)cc1: 0.0